Conformers (calculated, gas phase, atoms numbered as in the SMILES, hydrogens last, ±0.1 kcal/mol)

CO[C@@H](C)CCC1CC1:

conformer,shape,energy above the lowest (kcal/mol)
1,C1-O2-C3-C4 74°; O2-C3-C5-C6 58°; C3-C5-C6-C7 61°; C5-C6-C7-C8 -161°,0.00
2,C1-O2-C3-C4 75°; O2-C3-C5-C6 62°; C3-C5-C6-C7 -179°; C5-C6-C7-C8 82°,0.31
3,C1-O2-C3-C4 170°; O2-C3-C5-C6 -55°; C3-C5-C6-C7 174°; C5-C6-C7-C8 -83°,0.79
4,C1-O2-C3-C4 170°; O2-C3-C5-C6 -55°; C3-C5-C6-C7 178°; C5-C6-C7-C8 84°,0.96
5,C1-O2-C3-C4 161°; O2-C3-C5-C6 175°; C3-C5-C6-C7 -176°; C5-C6-C7-C8 -83°,1.18

O=C(Oc1cccc2c1[C@@H](CCO)[C@@H]2Cl)c1cccc2nnoc12:

conformer,shape,energy above the lowest (kcal/mol)
1,O1-C2-O3-C4 9°; C2-O3-C4-C5 -143°; C9-C10-C11-C12 -77°; C10-C11-C12-O13 70°; C11-C12-O13-H33 60°,0.00
2,O1-C2-O3-C4 18°; C2-O3-C4-C5 -155°; C9-C10-C11-C12 28°; C10-C11-C12-O13 -79°; C11-C12-O13-H33 159°,0.55
3,O1-C2-O3-C4 2°; C2-O3-C4-C5 -141°; C9-C10-C11-C12 172°; C10-C11-C12-O13 -69°; C11-C12-O13-H33 168°,1.58
4,O1-C2-O3-C4 -4°; C2-O3-C4-C5 31°; C9-C10-C11-C12 175°; C10-C11-C12-O13 -65°; C11-C12-O13-H33 171°,2.57
5,O1-C2-O3-C4 -3°; C2-O3-C4-C5 51°; C9-C10-C11-C12 -75°; C10-C11-C12-O13 -177°; C11-C12-O13-H33 178°,3.22

O=C(Oc1cccc2c1[C@@H](CCO)[C@H]2Cl)c1cccc2nnoc12:

conformer,shape,energy above the lowest (kcal/mol)
1,O1-C2-O3-C4 6°; C2-O3-C4-C5 -119°; C9-C10-C11-C12 -61°; C10-C11-C12-O13 -54°; C11-C12-O13-H33 -166°,0.00
2,O1-C2-O3-C4 0°; C2-O3-C4-C5 -65°; C9-C10-C11-C12 -65°; C10-C11-C12-O13 -58°; C11-C12-O13-H33 165°,0.81
3,O1-C2-O3-C4 3°; C2-O3-C4-C5 -141°; C9-C10-C11-C12 -170°; C10-C11-C12-O13 -50°; C11-C12-O13-H33 -50°,1.00
4,O1-C2-O3-C4 4°; C2-O3-C4-C5 -136°; C9-C10-C11-C12 180°; C10-C11-C12-O13 65°; C11-C12-O13-H33 -175°,1.36
5,O1-C2-O3-C4 2°; C2-O3-C4-C5 -142°; C9-C10-C11-C12 -179°; C10-C11-C12-O13 -179°; C11-C12-O13-H33 -61°,2.24

COCSC[S@@](C)=O:

conformer,shape,energy above the lowest (kcal/mol)
1,C1-O2-C3-S4 -72°; O2-C3-S4-C5 -66°; C3-S4-C5-S6 -83°; S4-C5-S6-C7 -63°,0.00
2,C1-O2-C3-S4 -71°; O2-C3-S4-C5 -60°; C3-S4-C5-S6 93°; S4-C5-S6-C7 70°,1.18
3,C1-O2-C3-S4 171°; O2-C3-S4-C5 -63°; C3-S4-C5-S6 -79°; S4-C5-S6-C7 -60°,1.80
4,C1-O2-C3-S4 165°; O2-C3-S4-C5 -61°; C3-S4-C5-S6 -77°; S4-C5-S6-C7 -60°,1.83
5,C1-O2-C3-S4 -164°; O2-C3-S4-C5 61°; C3-S4-C5-S6 78°; S4-C5-S6-C7 -180°,2.43

18
COCSC[S@@](C)=O conformer 1, 0.00 kcal/mol
C 0.302 2.617 -1.786
O 1.086 1.656 -1.104
C 0.660 0.346 -1.324
S -0.905 -0.069 -0.483
C -0.322 0.050 1.209
S 0.515 -1.435 1.853
C -0.882 -2.550 1.731
O 1.490 -1.872 0.825
H -0.735 2.588 -1.450
H 0.732 3.589 -1.566
H 0.334 2.440 -2.865
H 1.427 -0.321 -0.946
H 0.468 0.153 -2.383
H -1.161 0.265 1.871
H 0.403 0.860 1.281
H -1.231 -2.561 0.700
H -0.515 -3.531 2.020
H -1.664 -2.226 2.416

18
COCSC[S@@](C)=O conformer 2, 1.18 kcal/mol
C 0.667 2.165 1.051
O 0.448 0.980 1.794
C 1.415 0.006 1.578
S 1.351 -0.798 -0.053
C -0.305 -1.484 0.046
S -1.575 -0.384 -0.648
C -1.068 -0.571 -2.362
O -2.856 -1.117 -0.514
H 0.630 1.969 -0.022
H 1.638 2.601 1.305
H -0.125 2.855 1.321
H 2.431 0.408 1.650
H 1.266 -0.757 2.337
H -0.359 -2.430 -0.491
H -0.592 -1.637 1.086
H -1.761 0.020 -2.956
H -0.053 -0.202 -2.491
H -1.151 -1.623 -2.630

18
COCSC[S@@](C)=O conformer 3, 1.80 kcal/mol
C -2.724 -1.302 0.849
O -1.375 -1.585 0.527
C -0.989 -0.899 -0.638
S 0.783 -1.066 -0.879
C 1.352 -0.224 0.599
S 1.332 1.596 0.560
C 2.452 1.808 -0.821
O -0.008 2.018 0.083
H -3.397 -1.644 0.058
H -2.873 -0.231 1.003
H -2.951 -1.837 1.766
H -1.445 -1.338 -1.531
H -1.242 0.159 -0.571
H 0.723 -0.514 1.439
H 2.378 -0.530 0.802
H 2.493 2.876 -1.020
H 3.439 1.440 -0.547
H 2.051 1.273 -1.680

18
COCSC[S@@](C)=O conformer 4, 1.83 kcal/mol
C 1.844 2.256 -0.917
O 1.650 0.864 -1.090
C 1.500 0.224 0.153
S 0.823 -1.425 -0.091
C -0.732 -0.982 -0.866
S -2.049 -0.352 0.219
C -2.191 -1.792 1.274
O -1.466 0.727 1.055
H 0.993 2.705 -0.400
H 1.939 2.688 -1.909
H 2.755 2.461 -0.348
H 0.832 0.788 0.803
H 2.465 0.069 0.645
H -0.552 -0.200 -1.603
H -1.130 -1.862 -1.372
H -2.553 -2.635 0.688
H -1.217 -2.001 1.713
H -2.913 -1.535 2.045

CC(=O)OC[C@@](O)(C#N)CCO:

conformer,shape,energy above the lowest (kcal/mol)
1,C1-C2-O4-C5 -178°; C2-O4-C5-C6 178°; O4-C5-C6-O7 -175°; C5-C6-O7-H18 -162°; C5-C6-C10-C11 -174°; hydrogen bond O7-H···O12 1.90 Å,0.00
2,C1-C2-O4-C5 -174°; C2-O4-C5-C6 114°; O4-C5-C6-O7 -174°; C5-C6-O7-H18 -162°; C5-C6-C10-C11 -173°; hydrogen bond O7-H···O12 1.91 Å,0.39
3,C1-C2-O4-C5 180°; C2-O4-C5-C6 70°; O4-C5-C6-O7 -92°; C5-C6-O7-H18 41°; C5-C6-C10-C11 -78°; hydrogen bond O7-H···O3 1.83 Å,0.86
4,C1-C2-O4-C5 174°; C2-O4-C5-C6 -113°; O4-C5-C6-O7 65°; C5-C6-O7-H18 -161°; C5-C6-C10-C11 -173°; hydrogen bond O7-H···O12 1.89 Å,1.29
5,C1-C2-O4-C5 -173°; C2-O4-C5-C6 109°; O4-C5-C6-O7 -58°; C5-C6-O7-H18 -163°; C5-C6-C10-C11 -172°; hydrogen bond O7-H···O12 1.92 Å,1.37

C1CC[C@@H]2C[C@@H]3COCC[C@@H]3SC[C@H]2C1:

conformer,shape,energy above the lowest (kcal/mol)
1,differs in other angles,0.00
2,differs in other angles,0.44
3,differs in other angles,3.72
4,differs in other angles,4.65